Reaction thermochemistry, computed (isolated molecules, 298.15 K, machine-learned potential, ±3 kJ/mol)

reaction,reaction enthalpy (kJ/mol),Gibbs energy of reaction (kJ/mol),log10 K
CC(C)c1cc2cccc(C#N)c2[nH]1 + C (methane) = CC (ethane) + CCc1cc2cccc(C#N)c2[nH]1,17,12,-2.1
CC(C)c1cc2cccc(C#N)c2[nH]1 + O[N+](=O)[O-] (nitric acid) = CC(C)c1cc2cc([N+](=O)[O-])cc(C#N)c2[nH]1 + O (water),-127,-121,21.1
CC(C)c1cc2cccc(C#N)c2[nH]1 + ClCl (chlorine) = CC(C)c1cc2ccc(Cl)c(C#N)c2[nH]1 + Cl (hydrogen chloride),-115,-113,19.9
CC(C)c1cc2cccc(C#N)c2[nH]1 + C (methane) = C#N (hydrogen cyanide) + Cc1cccc2cc(C(C)C)[nH]c12,46,43,-7.5
CS(=O)(=O)c1ccc(CO)s1 + ClCl (chlorine) = CS(=O)(=O)c1cc(Cl)c(CO)s1 + Cl (hydrogen chloride),-115,-112,19.7
CS(=O)(=O)c1ccc(CO)s1 + ClCl (chlorine) = CS(=O)(=O)c1ccc(C(O)Cl)s1 + Cl (hydrogen chloride),-130,-126,22.2
CS(=O)(=O)c1ccc(CO)s1 + ClCl (chlorine) = CS(=O)(=O)c1sc(CO)cc1Cl + Cl (hydrogen chloride),-108,-105,18.3
CS(=O)(=O)c1ccc(CO)s1 = CS(=O)(=O)c1ccc(C=O)s1 + [H][H] (hydrogen),63,29,-5.0
O=S(=O)(NCO)c1cccc(C2CC2)c1 + ClCl (chlorine) = O=S(=O)(NCO)c1cccc(C2(Cl)CC2)c1 + Cl (hydrogen chloride),-117,-113,19.9
O=S(=O)(NCO)c1cccc(C2CC2)c1 + O[N+](=O)[O-] (nitric acid) = O=[N+]([O-])c1c(C2CC2)cccc1S(=O)(=O)NCO + O (water),-94,-87,15.3
O=S(=O)(NCO)c1cccc(C2CC2)c1 + [H][H] (hydrogen) = CCCc1cccc(S(=O)(=O)NCO)c1,-150,-117,20.5
O=S(=O)(NCO)c1cccc(C2CC2)c1 + ClCl (chlorine) = O=S(=O)(NCO)c1cccc(C2CC2)c1Cl + Cl (hydrogen chloride),-105,-102,17.9
CC(CS(C)(=O)=O)O[N+](=O)[O-] + ClCl (chlorine) = CS(=O)(=O)CC(CCl)O[N+](=O)[O-] + Cl (hydrogen chloride),-109,-107,18.7
CC(CS(C)(=O)=O)O[N+](=O)[O-] + ClCl (chlorine) = CC(O[N+](=O)[O-])C(Cl)S(C)(=O)=O + Cl (hydrogen chloride),-100,-98,17.2
CC(CS(C)(=O)=O)O[N+](=O)[O-] + C (methane) = CCO[N+](=O)[O-] (ethyl nitrate) + CCS(C)(=O)=O,15,2,-0.4
CC(CS(C)(=O)=O)O[N+](=O)[O-] + O (water) = CC(O)CS(C)(=O)=O + O[N+](=O)[O-] (nitric acid),9,4,-0.6